Computed electron affinities of radicals (gas phase, 298.15 K, ±0.02 eV)

radical,anion,electron affinity (eV)
[CH2]S(=O)(=O)C1CCCC(C2CC2)C1,[CH2-]S(=O)(=O)C1CCCC(C2CC2)C1,2.265
CS(=O)(=O)[C]1CCCC(C2CC2)C1,CS(=O)(=O)[C-]1CCCC(C2CC2)C1,1.754
[CH2]S(=O)(=O)C1CCCC(C=O)C1,[CH2-]S(=O)(=O)C1CCCC(C=O)C1,2.415
CS(=O)(=O)[C]1CCCC(C=O)C1,CS(=O)(=O)[C-]1CCCC(C=O)C1,2.083
CS(=O)(=O)C1CCC[C](C=O)C1,CS(=O)(=O)C1CCC[C-](C=O)C1,2.132
[CH2]S(=O)(=O)C1CCCC(CO)C1,[CH2-]S(=O)(=O)C1CCCC(CO)C1,2.275
CS(=O)(=O)[C]1CCCC(CO)C1,CS(=O)(=O)[C-]1CCCC(CO)C1,1.913
CS(=O)(=O)C1CCCC(C[O])C1,CS(=O)(=O)C1CCCC(C[O-])C1,2.469